# Conformers, calculated (isolated molecules, atoms numbered as in the SMILES, hydrogens last, ±0.4 kJ/mol)

## N[C@H](c1cccc([C@@H](C=O)Nc2nnno2)c1)[C@H](O)n1cnnn1

conformer: shape, relative energy (kJ/mol)
1: H25-N1-C2-C3 179°; N1-C2-C3-C4 -36°; C6-C7-C8-C9 -70°; C7-C8-C9-O10 121°; C7-C8-N11-C12 76°, 0.00
2: H25-N1-C2-C3 -63°; N1-C2-C3-C4 -35°; C6-C7-C8-C9 -76°; C7-C8-C9-O10 121°; C7-C8-N11-C12 69°, 4.59
3: H25-N1-C2-C3 49°; N1-C2-C3-C4 -32°; C6-C7-C8-C9 137°; C7-C8-C9-O10 107°; C7-C8-N11-C12 169°; hydrogen bond N11-H···N23 2.14 Å; hydrogen bond O19-H···N1 2.10 Å, 10.97
4: H25-N1-C2-C3 46°; N1-C2-C3-C4 -35°; C6-C7-C8-C9 -65°; C7-C8-C9-O10 120°; C7-C8-N11-C12 67°, 24.44
5: H25-N1-C2-C3 42°; N1-C2-C3-C4 136°; C6-C7-C8-C9 -94°; C7-C8-C9-O10 123°; C7-C8-N11-C12 67°, 25.53

## N[C@H](c1cccc([C@@H](C=O)Nc2nnno2)c1)[C@@H](O)n1cnnn1

1: H25-N1-C2-C3 -163°; N1-C2-C3-C4 -32°; C6-C7-C8-C9 -71°; C7-C8-C9-O10 123°; C7-C8-N11-C12 76°; hydrogen bond O19-H···N1 2.07 Å, 0.00
2: H25-N1-C2-C3 -82°; N1-C2-C3-C4 7°; C6-C7-C8-C9 129°; C7-C8-C9-O10 97°; C7-C8-N11-C12 177°; hydrogen bond O19-H···N1 2.00 Å, 18.26
3: H25-N1-C2-C3 -160°; N1-C2-C3-C4 -38°; C6-C7-C8-C9 127°; C7-C8-C9-O10 113°; C7-C8-N11-C12 174°; hydrogen bond N11-H···N23 2.23 Å; hydrogen bond O19-H···N1 2.02 Å, 20.23
4: H25-N1-C2-C3 -79°; N1-C2-C3-C4 129°; C6-C7-C8-C9 -99°; C7-C8-C9-O10 124°; C7-C8-N11-C12 73°; hydrogen bond O19-H···N1 2.08 Å, 20.75
5: H25-N1-C2-C3 -79°; N1-C2-C3-C4 -7°; C6-C7-C8-C9 142°; C7-C8-C9-O10 -29°; C7-C8-N11-C12 -70°; hydrogen bond O19-H···N1 2.02 Å, 23.75

## N[C@H](c1ccccc1Cl)[C@H]1SCC[C@H]2CN[C@@H](OC(F)(F)F)C[C@H]21

1: H25-N1-C2-C3 52°; N1-C2-C3-C4 -63°; N1-C2-C10-S11 -175°; N16-C17-O18-C19 -103°; C17-O18-C19-F20 -64°; C2 on C10 equatorial; C15 on C14 equatorial; C23 on C24 axial; C13 on C14 axial; O18 on C17 equatorial; C10 on C24 equatorial, 0.00
2: H25-N1-C2-C3 73°; N1-C2-C3-C4 -48°; N1-C2-C10-S11 67°; N16-C17-O18-C19 -103°; C17-O18-C19-F20 177°; C2 on C10 equatorial; C15 on C14 equatorial; C23 on C24 axial; C13 on C14 axial; O18 on C17 equatorial; C10 on C24 equatorial, 3.05
3: H25-N1-C2-C3 66°; N1-C2-C3-C4 -23°; N1-C2-C10-S11 -43°; N16-C17-O18-C19 -102°; C17-O18-C19-F20 -65°; C2 on C10 equatorial; C15 on C14 equatorial; C23 on C24 axial; C13 on C14 axial; O18 on C17 equatorial; C10 on C24 equatorial, 5.27
4: H25-N1-C2-C3 58°; N1-C2-C3-C4 121°; N1-C2-C10-S11 -173°; N16-C17-O18-C19 84°; C17-O18-C19-F20 76°; C2 on C10 equatorial; C15 on C14 equatorial; C23 on C24 axial; C13 on C14 axial; O18 on C17 equatorial; C10 on C24 equatorial, 5.49
5: H25-N1-C2-C3 -174°; N1-C2-C3-C4 -60°; N1-C2-C10-S11 -177°; N16-C17-O18-C19 -99°; C17-O18-C19-F20 56°; C2 on C10 equatorial; C15 on C14 equatorial; C23 on C24 axial; C13 on C14 axial; O18 on C17 equatorial; C10 on C24 equatorial, 8.73